## Conformers, computed (isolated molecules, atoms numbered as in the SMILES, hydrogens last, from a machine-learned potential, ±0.4 kJ/mol)

### CN(C)N1C(=O)CC(=O)NC1=O

conformer,shape,relative energy (kJ/mol)
1,C1-N2-N4-C5 70°,0.00
2,C1-N2-N4-C5 66°,0.08

### O=C(C=C(O)O)C[C@H]1CO1

conformer,shape,relative energy (kJ/mol)
1,O1-C2-C3-C4 0°; C3-C4-O5-H12 0°; C3-C4-O6-H13 180°; O1-C2-C7-C8 -143°; C2-C7-C8-C9 -150°; hydrogen bond O5-H···O1 1.48 Å,0.00
2,O1-C2-C3-C4 0°; C3-C4-O5-H12 0°; C3-C4-O6-H13 -179°; O1-C2-C7-C8 -61°; C2-C7-C8-C9 -150°; hydrogen bond O5-H···O1 1.46 Å,0.36
3,O1-C2-C3-C4 0°; C3-C4-O5-H12 -180°; C3-C4-O6-H13 0°; O1-C2-C7-C8 9°; C2-C7-C8-C9 93°; hydrogen bond O6-H···O1 1.51 Å,1.49
4,O1-C2-C3-C4 0°; C3-C4-O5-H12 0°; C3-C4-O6-H13 -180°; O1-C2-C7-C8 -16°; C2-C7-C8-C9 98°; hydrogen bond O5-H···O1 1.51 Å,1.77
5,O1-C2-C3-C4 0°; C3-C4-O5-H12 -1°; C3-C4-O6-H13 180°; O1-C2-C7-C8 82°; C2-C7-C8-C9 -22°; hydrogen bond O5-H···O1 1.47 Å,2.74

### S[C@H](Cl)Cc1ccc(Cl)cc1

conformer,shape,relative energy (kJ/mol)
1,H12-S1-C2-Cl3 70°; S1-C2-C4-C5 59°; C2-C4-C5-C6 -93°,0.00
2,H12-S1-C2-Cl3 -59°; S1-C2-C4-C5 -173°; C2-C4-C5-C6 81°,1.74
3,H12-S1-C2-Cl3 -59°; S1-C2-C4-C5 -66°; C2-C4-C5-C6 100°,2.29
4,H12-S1-C2-Cl3 -179°; S1-C2-C4-C5 -66°; C2-C4-C5-C6 103°,2.77
5,H12-S1-C2-Cl3 -69°; S1-C2-C4-C5 55°; C2-C4-C5-C6 86°,3.05

### Cc1ccc([C@H]2CC[C@H](CN)C2=O)cc1

conformer,shape,relative energy (kJ/mol)
1,C4-C5-C6-C7 -1°; C8-C9-C10-N11 -66°; C9-C10-N11-H29 163°,0.00
2,C4-C5-C6-C7 -4°; C8-C9-C10-N11 173°; C9-C10-N11-H29 -65°,3.80
3,C4-C5-C6-C7 -69°; C8-C9-C10-N11 -65°; C9-C10-N11-H29 -63°,4.27
4,C4-C5-C6-C7 179°; C8-C9-C10-N11 -54°; C9-C10-N11-H29 89°,4.96
5,C4-C5-C6-C7 179°; C8-C9-C10-N11 67°; C9-C10-N11-H29 175°,5.46

### O=[N+]([O-])[C@H]1CC[C@H]2SCN[C@]21S

conformer,shape,relative energy (kJ/mol)
1,O1-N2-C4-C5 -22°; N10-C11-S12-H22 68°,0.00
2,O1-N2-C4-C5 -164°; N10-C11-S12-H22 69°,1.30
3,O1-N2-C4-C5 143°; N10-C11-S12-H22 -75°,6.91
4,O1-N2-C4-C5 -5°; N10-C11-S12-H22 68°; hydrogen bond N10-H···O3 2.30 Å,7.73
5,O1-N2-C4-C5 -132°; N10-C11-S12-H22 -86°; hydrogen bond N10-H···O1 2.27 Å,9.61

### O=[N+]([O-])[C@H]1CC[C@@H]2SCN[C@]21S

conformer,shape,relative energy (kJ/mol)
1,O1-N2-C4-C5 -29°; N10-C11-S12-H22 -75°,0.00
2,O1-N2-C4-C5 -86°; N10-C11-S12-H22 -86°; hydrogen bond N10-H···O1 2.18 Å,4.05
3,O1-N2-C4-C5 -28°; N10-C11-S12-H22 82°,5.31